# Calculated enthalpies of isomers (gas phase, 298.15 K)

## C10H15BO2 (±1 kJ/mol)

isomer: enthalpy above the lowest of these (kJ/mol)
- C=C[C@H](C#CC)C[C@@H](C=C)B(O)O: 0.0
- C=C[C@H](C#CC)C[C@H](C=C)B(O)O: 0.0

## C8H15ClN4O5 (±1.2 kJ/mol)

- NN[C@H](O)C[C@]1(Cl)CC[C@](C(=O)O)([N+](=O)[O-])NC1: 0.0
- NN[C@H](O)C[C@]1(Cl)CC[C@@](C(=O)O)([N+](=O)[O-])NC1: 9.8
- NN[C@H](O)C[C@@]1(Cl)CC[C@@](C(=O)O)([N+](=O)[O-])NC1: 12.6
- NN[C@H](O)C[C@@]1(Cl)CC[C@](C(=O)O)([N+](=O)[O-])NC1: 15.9

## C16H21F2O2P (±1.3 kJ/mol)

- CC(C)c1cc(C=O)c2c(c1)C[C@H](F)[C@](F)(P(C)C)CO2: 0.0
- CC(C)c1cc(C=O)c2c(c1)C[C@H](F)[C@@](F)(P(C)C)CO2: 1.4

## C11H16O (±0.9 kJ/mol)

- C=CC(C=C)C[C@H](C=C)[C@@H]1CO1: 0.0
- C=CC(C=C)C[C@H](C=C)[C@H]1CO1: 4.8

## C6H12N2 (±0.8 kJ/mol)

- CC/C=C/C=N/CN: 0.0
- CC/C=C\C=N\CN: 8.1
- CC/C=C/C=N\CN: 12.8
- CC/C=C\C=N/CN: 21.8

## C7H11NO4 (±0.9 kJ/mol)

- COCCC(=O)/N=C/OC(C)=O: 0.0
- COCCC(=O)/N=C\OC(C)=O: 2.2

## C16H11F (±3 kJ/mol)

- Fc1cccc2ccc(-c3ccccc3)cc12: 0.0
- Fc1ccc2cccc(-c3ccccc3)c2c1: 4.7
- Fc1ccc(-c2cccc3ccccc23)cc1: 7.8
- C#Cc1cccc(/C=C/c2ccc(F)cc2)c1: 234.5

## C12H14O (±1 kJ/mol)

- C=C(C)[C@H]1C[C@@H]1Oc1ccccc1: 0.0
- C=C(C)[C@H]1C[C@H]1Oc1ccccc1: 5.3